## Calculated acidities (isolated molecules, 298.15 K, machine-learned potential, ±0.02 eV)

### CSCCC(C)C#N

ion formed: atom, deprotonation enthalpy (eV)
CSCC[C-](C)C#N: C, 16.151

### N#CC(N)(Cc1ccc(N)cc1)C(=O)O

N#CC(N)(Cc1ccc(N)cc1)C(=O)[O-]: O, 14.153
N#CC(N)(Cc1ccc([NH-])cc1)C(=O)O: N, 15.307

### CN(C)CC(O)(C#N)CCl

CN(C)CC([O-])(C#N)CCl: O, 14.996

### C=C(c1cc2c(cc1Cl)CCCC2)S(N)(=O)=O

C=C(c1cc2c(cc1Cl)CCCC2)S([NH-])(=O)=O: N, 14.814

### NCOc1nn[nH]n1

NCOc1nn[n-]n1: N, 14.277

### CC1COC(CN)C1

CC1COC(C[NH-])C1: N, 17.086